# Geometry, computed (gas phase, Å, at the energy minimum)

19
C5H11BrOS
H -0.06 3.38 0.62
H -0.46 4.19 -0.92
C -0.66 3.33 -0.29
H -0.07 1.02 0.99
H 0.78 -3.77 1.07
S -0.14 1.90 -1.24
O 1.34 1.99 -1.32
H 1.85 -2.84 0.03
H 0.61 -1.34 1.63
H -1.72 3.27 -0.06
C -0.46 0.64 0.05
C 0.81 -3.02 0.29
H 1.21 -0.44 -0.61
C 0.12 -1.73 0.73
H 0.31 -3.43 -0.59
C 0.17 -0.67 -0.36
H -0.31 -1.03 -1.27
H -0.91 -1.93 1.00
Br -2.39 0.48 0.26
SMILES: CCC[C@H](Br)[S@@](C)=O

20
C9H8O3
C -1.51 -0.87 0.61
C -0.91 0.92 2.12
H 0.84 2.04 1.55
O 3.01 0.57 -2.61
H -0.27 -1.15 -1.10
H -3.24 -2.17 0.97
C -1.75 -0.14 1.77
O 2.31 1.79 -0.41
H -2.59 -0.39 2.40
C 0.17 1.23 1.30
C -2.41 -1.99 0.26
H 3.31 1.31 -2.07
C 1.58 0.87 -0.71
H -1.09 1.49 3.01
C 0.41 0.49 0.14
C 1.87 0.08 -1.97
H 2.00 -0.97 -1.70
C -0.43 -0.56 -0.21
O -2.28 -2.68 -0.73
H 1.00 0.14 -2.62
SMILES: O=Cc1cccc(C(=O)CO)c1

35
C12H17ClN3PS
H -4.19 -0.68 -1.44
H 0.44 1.87 2.00
H 0.24 -0.60 2.37
H 3.95 4.36 1.95
H 1.14 -3.17 -0.42
N -0.08 0.50 0.05
C -0.66 -1.20 2.25
N 1.10 0.64 -0.34
H 0.81 -1.31 -1.86
C -3.20 -1.12 -1.37
H -1.53 -0.56 2.38
C -0.22 -0.98 -1.94
N 2.93 2.04 -0.26
C 1.00 -2.56 0.47
C 2.14 3.20 2.16
C -0.80 -0.60 -0.58
H -2.70 -0.63 -3.42
P -0.76 -2.07 0.63
C 1.80 1.68 0.35
C 1.36 2.22 1.56
H -2.63 0.15 0.27
H -0.22 -0.09 -2.58
H 1.84 3.64 3.10
H -3.27 -2.02 -0.77
H 1.24 -3.18 1.34
C -2.25 -0.11 -0.71
H -2.24 0.81 -1.30
H 4.56 3.28 -0.20
C -2.74 -1.50 -2.76
S -1.12 -2.31 -2.75
H -0.69 -1.96 3.02
C 3.66 3.00 0.32
Cl -3.89 -2.64 -3.51
H 1.68 -1.71 0.45
C 3.31 3.60 1.52
SMILES: CP(C)[C@]1(/N=N/c2ccccn2)CC[C@H](Cl)SC1

30
C9H16N2O3
H 0.79 -2.35 -4.27
H -0.85 1.50 -2.19
N -1.32 -0.12 2.00
C 0.88 -0.67 -2.96
H -0.34 2.55 -0.87
H -1.41 -0.31 -0.68
C -1.38 0.68 3.22
C 1.70 1.08 0.07
C 1.05 1.00 -1.30
C 0.87 0.52 1.21
C -0.37 1.51 -1.21
C -0.98 -1.52 2.26
H -0.03 -1.64 2.76
H -0.96 -2.05 1.31
N -0.49 0.46 1.03
H -2.16 0.26 3.85
H -1.66 1.70 2.95
O 1.40 0.20 2.26
C 0.90 -2.15 -3.21
O 1.06 -0.40 -1.66
H -1.78 -1.94 2.87
H -0.43 0.69 3.77
H 0.09 -2.62 -2.66
C -1.18 0.67 -0.24
O 0.73 0.17 -3.81
H 1.84 -2.57 -2.84
H 2.65 0.55 0.09
H 1.90 2.13 0.30
H -2.13 1.15 -0.01
H 1.62 1.54 -2.04
SMILES: CC(=O)O[C@H]1CCN(N(C)C)C(=O)C1